Bond dissociation enthalpies of Brc1ccno1 (computed, gas phase, 298.15 K, machine-learned potential, ±0.4 kcal/mol)

{"bond": "C-Br", "radicals_formed": "[Br] (bromine atom) + [c]1ccno1", "bond_dissociation_enthalpy_kcal_per_mol": 84.3}
{"bond": "C-H", "radicals_formed": "Brc1c[c]no1 + [H] (hydrogen atom)", "bond_dissociation_enthalpy_kcal_per_mol": 116.7}
{"bond": "C-H", "radicals_formed": "Brc1[c]cno1 + [H] (hydrogen atom)", "bond_dissociation_enthalpy_kcal_per_mol": 122.5}